## Tautomers, computed (isolated molecules, 298.15 K, ±0.6 kcal/mol)

tautomer A: tautomer B | ΔH (A to B) (kcal/mol) | ΔG (A to B) (kcal/mol)
COC(=O)NS(=O)(=O)C1CCOCN1: COC(O)=NS(=O)(=O)C1CCOCN1 | 4.8 | 5.5